## Computed isomers (gas phase, 298.15 K)

### C6H10NOP (±1.7 kJ/mol)

isomer: relative enthalpy (kJ/mol)
C=C[C@H](N=C=O)P(C)C: 0
CP(C)CC#CC(N)=O: 46
C#CC[C@H](N=O)P(C)C: 328

### C20H32O (±1.3 kJ/mol)

CC(C)[C@H](O)C[C@@H]1CC[C@H](C)[C@H](CCc2ccccc2)C1: 0
CC(C)[C@H](O)C[C@H]1CC[C@H](C)[C@@H](CCc2ccccc2)C1: 3
CC(C)[C@H](O)C[C@H]1CC[C@@H](C)[C@@H](CCc2ccccc2)C1: 6
CC(C)[C@H](O)C[C@H]1CC[C@@H](C)[C@H](CCc2ccccc2)C1: 14

### C7H8F3N3O (±1 kJ/mol)

CN/C=C\c1nn(C(F)(F)F)cc1O: 0
CN/C=C/c1nn(C(F)(F)F)cc1O: 13

### C6H10O2S (±0.8 kJ/mol)

COCC(=O)/C=C/CS: 0
COCC(=O)/C=C\CS: 4

### C9H16N2O3S (±1 kJ/mol)

CC(=O)[C@]1(S(N)(=O)=O)CC[C@@H]2NCC[C@@H]21: 0
CC(=O)[C@]1(S(N)(=O)=O)CC[C@H]2NCC[C@H]21: 0
CC(=O)[C@]1(S(N)(=O)=O)CC[C@H]2NCC[C@@H]21: 39
CC(=O)[C@]1(S(N)(=O)=O)CC[C@@H]2NCC[C@H]21: 41

### C7H7NO3 (±2 kJ/mol)

COC(=O)c1cnccc1O: 0
O=C(O)c1ccncc1CO: 12
CC(=O)Oc1cnccc1O: 25
CC(=O)Oc1ccncc1O: 31
CC(=O)Oc1cncc(O)c1: 41
COc1ccncc1C(=O)O: 43

### C10H12O3 (±1 kJ/mol)

COCO/C=C\Oc1ccccc1: 0
COCO/C=C/Oc1ccccc1: 1

### C9H14FN4O2P (±1.1 kJ/mol)

CC(=O)/C(=C/n1nnnc1F)C[C@H](O)P(C)C: 0
CC(=O)/C(=C\n1nnnc1F)C[C@H](O)P(C)C: 9